**Calculated vibrations of NN[C@]12CSCC[C@@H]1c1cnnc([N+](=O)[O-])c1[C@H](O)O2, C10H13N5O4S (isolated molecules, harmonic)**

Harmonic vibrations (cm^-1): 48, 59, 75, 110, 129, 133, 164, 169, 188, 221, 229, 291, 301, 302, 334, 349, 353, 372, 394, 425, 429, 457, 480, 548, 577, 608, 612, 646, 679, 690, 705, 723, 742, 756, 792, 806, 811, 824, 849, 879, 901, 940, 952, 980, 1003, 1022, 1038, 1075, 1084, 1096, 1102, 1110, 1156, 1173, 1203, 1215, 1227, 1234, 1264, 1286, 1289, 1298, 1319, 1322, 1336, 1339, 1363, 1387, 1402, 1413, 1456, 1470, 1475, 1478, 1491, 1526, 1593, 1612, 1626, 1685, 3012, 3040, 3042, 3067, 3085, 3116, 3129, 3146, 3206, 3447, 3554, 3573, 3724
Zero-point energy: 666 kJ/mol
Entropy at 298.15 K (vibrations below 60 cm^-1 counted as 60): 542.9 J/(mol K)
Rotational constants (GHz): 0.661, 0.231, 0.191